Binding of pairs of molecules, calculated (isolated molecules, best geometry found, against the relaxed molecules far apart, from a machine-learned potential, ±0.1 kcal/mol):

pair,energy gained on contact (kcal/mol),closest contact
butane (CCCC) with isobutane (CC(C)C),2.0,H···H 2.48 Å
COC/C=C/N with phenol (Oc1ccccc1),10.1,O···H 1.81 Å
pyruvic acid (CC(=O)C(=O)O) with acetamide (CC(N)=O),9.3,H···O 1.69 Å
C1O[C@@H]1[C@@H]1CO1 with acetylene (C#C),4.2,O···H 2.21 Å
NCCCC=O with acetamide (CC(N)=O),8.8,N···H 2.02 Å
OC/C=C/CBr with benzonitrile (N#Cc1ccccc1),5.7,H···N 2.69 Å
dimethyl sulfone (CS(C)(=O)=O) with neopentane (CC(C)(C)C),2.8,H···H 2.40 Å
benzonitrile (N#Cc1ccccc1) with [SiH4],2.3,C···H 3.21 Å